**Reaction enthalpies from bond strengths, computed (gas phase, 298.15 K, bond dissociation enthalpies in kcal/mol, from a machine-learned potential, ±0.5 kcal/mol)**

OB(O)OCc1ccco1 + CCl (chloromethane) -> C (methane) + OB(O)OC(Cl)c1ccco1: ΔH -6.1 kcal/mol
  broken: H-C in OB(O)OCc1ccco1 83.4, C-Cl in CCl (chloromethane) 83.6
  formed: H-C in C (methane) 104.7, C-Cl in OB(O)OC(Cl)c1ccco1 68.4

OCCOB(O)O + F (hydrogen fluoride) -> OB(O)OCF + CO (methanol): ΔH 10.6 kcal/mol
  broken: C-C in OCCOB(O)O 86.2, F-H in F (hydrogen fluoride) 136.3
  formed: C-F in OB(O)OCF 115.9, C-H in CO (methanol) 96.0

C#CCC(=N)OCC(N)=O + O (water) -> C#CCC(=N)O + NC(=O)CO: ΔH 1.6 kcal/mol
  broken: C-O in C#CCC(=N)OCC(N)=O 99.0, O-H in O (water) 118.6
  formed: C-O in C#CCC(=N)O 110.3, O-H in NC(=O)CO 105.7